A distorted molecule, calculated positions (Å) and forces (eV/Å, ±0.009). Atoms in the order of the SMILES, hydrogens last

N#C[C@@H]1CCC=C[C@@H]1c1ccco1:

Energy above the relaxed shape: 1.79 eV

atom x y z Fx Fy Fz
N1 -0.82 2.43 -1.01 0.15 4.61 -0.12
C2 -0.83 1.31 -1.03 -0.32 -4.82 0.50
C3 -0.97 -0.15 -0.89 4.10 -0.57 -2.63
C4 -2.30 -0.56 -0.56 -2.88 -0.16 3.49
C5 -2.73 0.05 0.90 5.37 -3.65 -2.39
C6 -1.48 -0.13 1.81 -9.07 2.28 3.29
C7 -0.32 -0.44 1.55 6.80 -2.55 -3.48
C8 0.11 -0.75 0.12 0.43 -0.16 -1.48
C9 1.54 -0.23 -0.20 -4.39 -1.79 0.60
C10 2.28 0.66 0.42 2.01 1.37 0.61
C11 3.44 0.77 -0.40 2.11 0.49 0.14
C12 3.28 -0.11 -1.43 0.66 2.15 1.63
O13 2.10 -0.67 -1.31 -1.15 -1.79 -1.45
H14 -0.67 -0.60 -1.95 -0.53 0.84 1.84
H15 -2.36 -1.65 -0.39 0.08 0.09 -0.47
H16 -3.04 -0.25 -1.26 -0.42 0.03 -0.71
H17 -3.57 -0.44 1.22 -1.92 -1.24 1.14
H18 -2.87 1.02 0.81 -0.95 4.31 -0.43
H19 -1.79 0.09 2.85 0.58 -0.20 -0.51
H20 0.47 -0.59 2.25 0.21 0.18 0.76
H21 0.13 -1.87 -0.13 -0.10 1.32 0.69
H22 2.12 1.15 1.35 -0.34 0.30 0.44
H23 4.35 1.35 -0.17 -0.95 -0.44 -0.33
H24 3.88 -0.26 -2.27 0.52 -0.58 -1.10